**Conformers (calculated, isolated molecules, atoms numbered as in the SMILES, hydrogens last, from a machine-learned potential, ±0.4 kJ/mol)**

O=C(/C=C\CCl)COC(F)(F)F:

conformer: shape | energy above the lowest (kJ/mol)
- 1: O1-C2-C3-C4 -5°; C3-C4-C5-Cl6 -172°; O1-C2-C7-O8 -175°; C2-C7-O8-C9 -174°; C7-O8-C9-F10 -58° | 0.00
- 2: O1-C2-C3-C4 -9°; C3-C4-C5-Cl6 -164°; O1-C2-C7-O8 176°; C2-C7-O8-C9 177°; C7-O8-C9-F10 179° | 0.01
- 3: O1-C2-C3-C4 -15°; C3-C4-C5-Cl6 -152°; O1-C2-C7-O8 178°; C2-C7-O8-C9 176°; C7-O8-C9-F10 179° | 0.30
- 4: O1-C2-C3-C4 -18°; C3-C4-C5-Cl6 -147°; O1-C2-C7-O8 160°; C2-C7-O8-C9 -89°; C7-O8-C9-F10 173° | 0.56
- 5: O1-C2-C3-C4 -14°; C3-C4-C5-Cl6 -150°; O1-C2-C7-O8 -161°; C2-C7-O8-C9 89°; C7-O8-C9-F10 65° | 1.09

O=C(/C=C\CCl)Cc1ccc(C(F)(F)F)cc1:

- 1: O1-C2-C3-C4 -19°; C3-C4-C5-Cl6 -138°; O1-C2-C7-C8 -108°; C2-C7-C8-C9 -118°; C10-C11-C12-F13 -155° | 0.00
- 2: O1-C2-C3-C4 9°; C3-C4-C5-Cl6 162°; O1-C2-C7-C8 -114°; C2-C7-C8-C9 63°; C10-C11-C12-F13 148° | 0.31
- 3: O1-C2-C3-C4 -16°; C3-C4-C5-Cl6 -150°; O1-C2-C7-C8 111°; C2-C7-C8-C9 -62°; C10-C11-C12-F13 -133° | 0.60
- 4: O1-C2-C3-C4 -17°; C3-C4-C5-Cl6 -139°; O1-C2-C7-C8 122°; C2-C7-C8-C9 119°; C10-C11-C12-F13 -153° | 0.77
- 5: O1-C2-C3-C4 -18°; C3-C4-C5-Cl6 -141°; O1-C2-C7-C8 2°; C2-C7-C8-C9 88°; C10-C11-C12-F13 -152° | 2.88

O=C(/C=C/CF)CCCl:

- 1: O1-C2-C3-C4 1°; C3-C4-C5-F6 1°; O1-C2-C7-C8 -1°; C2-C7-C8-Cl9 -180° | 0.00
- 2: O1-C2-C3-C4 -180°; C3-C4-C5-F6 0°; O1-C2-C7-C8 0°; C2-C7-C8-Cl9 -180° | 2.14
- 3: O1-C2-C3-C4 -3°; C3-C4-C5-F6 -1°; O1-C2-C7-C8 18°; C2-C7-C8-Cl9 74° | 2.72
- 4: O1-C2-C3-C4 178°; C3-C4-C5-F6 1°; O1-C2-C7-C8 20°; C2-C7-C8-Cl9 74° | 5.89

O=C(/C=C\CF)CCCl:

- 1: O1-C2-C3-C4 0°; C3-C4-C5-F6 -180°; O1-C2-C7-C8 0°; C2-C7-C8-Cl9 180° | 0.00
- 2: O1-C2-C3-C4 5°; C3-C4-C5-F6 176°; O1-C2-C7-C8 -19°; C2-C7-C8-Cl9 -73° | 2.08
- 3: O1-C2-C3-C4 2°; C3-C4-C5-F6 178°; O1-C2-C7-C8 22°; C2-C7-C8-Cl9 73° | 2.09
- 4: O1-C2-C3-C4 -11°; C3-C4-C5-F6 -170°; O1-C2-C7-C8 125°; C2-C7-C8-Cl9 -59° | 7.67

O=C(/C=C\CF)Cc1ccc(F)cc1:

- 1: O1-C2-C3-C4 -3°; C3-C4-C5-F6 -177°; O1-C2-C7-C8 -113°; C2-C7-C8-C9 -114° | 0.00
- 2: O1-C2-C3-C4 0°; C3-C4-C5-F6 -179°; O1-C2-C7-C8 114°; C2-C7-C8-C9 -61° | 0.07
- 3: O1-C2-C3-C4 2°; C3-C4-C5-F6 179°; O1-C2-C7-C8 -2°; C2-C7-C8-C9 -98° | 3.56

O=C(/C=C\CF)Cc1ccccc1:

- 1: O1-C2-C3-C4 -2°; C3-C4-C5-F6 -179°; O1-C2-C7-C8 -115°; C2-C7-C8-C9 -114° | 0.00
- 2: O1-C2-C3-C4 -5°; C3-C4-C5-F6 -175°; O1-C2-C7-C8 -117°; C2-C7-C8-C9 62° | 0.10